Calculated bond strengths of COC(=O)c1ccc2ccc(Cl)cc2n1 (gas phase, 298.15 K, ±0.03 eV)

| bond | radicals formed | bond dissociation enthalpy (eV) |
| --- | --- | --- |
| C-O | [CH3] (methyl radical) + [O]C(=O)c1ccc2ccc(Cl)cc2n1 | 3.812 |
| C-Cl | COC(=O)c1ccc2cc[c]cc2n1 + [Cl] (chlorine atom) | 4.192 |
| C-H | [CH2]OC(=O)c1ccc2ccc(Cl)cc2n1 + [H] (hydrogen atom) | 4.299 |
| C-C | CO[C]=O + Clc1ccc2cc[c]nc2c1 | 4.299 |
| C-O | C[O] (methoxy radical) + O=[C]c1ccc2ccc(Cl)cc2n1 | 4.364 |
| C-H | COC(=O)c1c[c]c2ccc(Cl)cc2n1 + [H] (hydrogen atom) | 4.893 |
| C-H | COC(=O)c1ccc2[c]cc(Cl)cc2n1 + [H] (hydrogen atom) | 4.912 |
| C-H | COC(=O)c1ccc2c[c]c(Cl)cc2n1 + [H] (hydrogen atom) | 4.977 |
| C-H | COC(=O)c1[c]cc2ccc(Cl)cc2n1 + [H] (hydrogen atom) | 4.996 |
| C-H | COC(=O)c1ccc2ccc(Cl)[c]c2n1 + [H] (hydrogen atom) | 5.070 |